Conformers of CC(=O)N[C@]1(Br)C[C@H]1Br, calculated (gas phase, atoms numbered as in the SMILES, hydrogens last, ±0.1 kcal/mol)

| conformer | shape | ΔE (kcal/mol) |
| --- | --- | --- |
| 1 | C1-C2-N4-C5 -17°; C2-N4-C5-Br6 -71° | 0.00 |
| 2 | C1-C2-N4-C5 -170°; C2-N4-C5-Br6 83° | 0.26 |
| 3 | C1-C2-N4-C5 170°; C2-N4-C5-Br6 -80° | 0.55 |
| 4 | C1-C2-N4-C5 16°; C2-N4-C5-Br6 73° | 0.69 |
| 5 | C1-C2-N4-C5 177°; C2-N4-C5-Br6 178° | 3.01 |